Computed geometry (gas phase, Å, at the energy minimum)

**CC/C=C/[C@H]1C[C@H]1c1cccs1, C11H14S**

26
CC/C=C/[C@H]1C[C@H]1c1cccs1
C -0.296 1.777 2.438
H -2.370 2.027 3.015
H -1.301 2.558 0.633
C -0.535 1.860 0.963
H 0.978 1.517 -3.278
C -1.547 1.335 3.193
H 2.129 -3.962 -0.657
S -1.030 -2.251 -0.713
H -1.865 0.347 2.862
C 0.955 0.935 -2.370
C -0.120 -0.100 -2.223
H -0.293 -4.356 0.277
H 2.272 -1.708 -2.014
H 0.522 1.081 2.630
C 1.376 -2.070 -1.532
H -1.367 1.296 4.267
H -0.923 1.891 -1.694
C 1.299 -3.288 -0.802
H 0.854 0.410 0.380
H 0.022 2.753 2.813
H -0.849 -0.145 -3.021
H 1.921 0.708 -1.943
C 0.049 -3.517 -0.304
C 0.098 1.118 0.053
C 0.188 -1.393 -1.579
C -0.168 1.177 -1.394

Rotational constants (GHz): 1.099, 0.525, 0.412

**CC/C=C\[C@H]1C[C@H]1c1cccs1, C11H14S**

26
CC/C=C\[C@H]1C[C@H]1c1cccs1
C -0.847 -2.308 2.949
H 0.943 0.055 -1.895
H 3.197 -0.407 -0.937
H -1.696 -2.671 3.502
H 2.653 0.281 0.662
C -0.704 1.908 -0.705
H -2.504 0.436 -2.210
C 0.699 -1.591 1.146
C 2.383 -0.230 -0.251
H -2.663 1.600 -3.530
H 2.259 -1.149 2.561
H 0.262 1.096 0.951
C -1.023 2.015 -2.165
C 1.250 -1.494 2.394
C -2.425 1.490 -2.473
H -1.276 2.560 -0.052
H -0.959 3.062 -2.467
C 0.364 -1.904 3.430
S -0.917 -2.181 1.242
H 1.365 -2.083 -0.858
H -3.176 2.033 -1.899
H -0.289 1.474 -2.762
C 0.169 1.074 -0.129
C 1.296 -1.257 -0.163
H 0.617 -1.903 4.479
C 1.024 0.093 -0.819

Rotational constants (GHz): 1.365, 0.474, 0.402

**CC/C=C\[C@H]1C[C@@H]1c1cccs1, C11H14S**

26
CC/C=C\[C@H]1C[C@@H]1c1cccs1
C -2.063 0.998 0.392
H 3.240 -1.654 -1.632
S -1.543 2.297 1.401
H -1.812 -0.986 -1.507
C 3.823 -1.159 -0.857
H 2.563 -2.220 1.480
H -3.393 0.796 -1.289
H -1.738 -0.796 1.580
C -1.483 -1.332 -0.539
C -1.542 -0.367 0.606
H -1.686 -2.371 -0.326
H 4.451 -1.912 -0.381
H 3.511 0.024 0.909
C 2.902 -0.495 0.165
C -3.194 2.845 -0.466
H -2.517 4.467 0.856
H 4.475 -0.428 -1.333
C -2.506 3.434 0.555
H 0.249 0.020 -0.606
C 0.707 -1.609 0.783
C 2.037 -1.498 0.864
H 2.295 0.266 -0.323
H 0.224 -2.403 1.344
C -0.201 -0.751 0.003
H -3.859 3.384 -1.123
C -2.939 1.448 -0.557

Rotational constants (GHz): 1.576, 0.379, 0.347

**CN(C)[C@H]1C[C@H]1/C=C/[SiH3], C7H15NSi**

24
CN(C)[C@H]1C[C@H]1/C=C/[SiH3]
C -0.604 1.675 -2.396
H -1.421 -0.872 -1.835
H -2.642 1.097 -0.745
C -1.672 1.336 -0.282
H -1.526 1.461 -2.958
H 0.515 -0.327 4.660
C 0.113 -1.333 -0.309
C 0.709 -0.733 0.894
H 2.026 0.808 3.170
C -0.538 -0.451 -1.350
Si 1.503 -0.512 3.575
C 0.771 -1.095 -1.656
H 0.290 -2.308 2.192
H 2.610 -1.324 4.123
H -1.640 2.406 -0.087
H 0.800 -1.917 -2.355
H -0.558 2.747 -2.210
N -0.553 0.962 -1.131
H 1.634 -0.446 -1.654
H -0.342 -2.303 -0.164
H 0.248 1.390 -3.010
C 0.737 -1.321 2.101
H -1.602 0.805 0.666
H 1.139 0.254 0.760

Rotational constants (GHz): 2.505, 0.622, 0.548

**CN(C)[C@H]1C[C@@H]1/C=C/[SiH3], C7H15NSi**

24
CN(C)[C@H]1C[C@@H]1/C=C/[SiH3]
C -0.775 -0.349 -0.638
C -0.245 0.773 0.217
H 4.032 1.932 -0.595
N -1.718 -1.241 -0.037
H -0.666 0.821 1.212
C 1.158 1.186 0.082
H 1.577 1.107 -0.919
H -3.341 -2.444 -0.558
C -1.215 1.046 -0.918
C -1.033 -2.275 0.720
H 1.479 1.709 2.070
C -2.586 -1.827 -1.043
Si 3.692 2.132 0.829
H -0.405 -2.912 0.079
H -3.086 -1.035 -1.598
H -2.225 1.303 -0.636
H -0.399 -1.814 1.474
C 1.930 1.637 1.083
H -0.826 1.542 -1.795
H -0.064 -0.794 -1.338
H -2.033 -2.457 -1.756
H 3.911 3.549 1.185
H 4.604 1.321 1.663
H -1.766 -2.909 1.218

Rotational constants (GHz): 3.583, 0.490, 0.455

**CN(C)[C@H]1C[C@@H]1/C=C\[SiH3], C7H15NSi**

24
CN(C)[C@H]1C[C@@H]1/C=C\[SiH3]
H 0.286 -2.102 -2.900
Si 0.228 2.580 2.614
H -0.337 3.090 3.880
H 1.489 0.049 -2.412
C -1.357 -1.295 0.308
H -1.816 3.175 1.253
H -2.425 -1.237 0.156
H 1.582 -2.963 -2.047
H -0.937 -0.238 -1.587
H 0.227 -0.082 1.254
C 0.630 -2.450 -1.915
C -0.621 0.002 0.591
C -1.135 2.338 1.381
C 1.779 -0.404 -1.452
C -0.459 -0.711 -0.727
H -0.099 -3.159 -1.527
H 2.736 -0.906 -1.586
N 0.794 -1.357 -0.971
C -1.386 1.257 0.624
H -0.998 -2.172 0.824
H 0.957 1.328 2.893
H 1.195 3.582 2.119
H 1.902 0.393 -0.720
H -2.236 1.284 -0.054

Rotational constants (GHz): 2.662, 0.617, 0.549